**Computed geometry (isolated molecules, Å, at the energy minimum)**

COC(=O)CCC(=O)CCO, C7H12O4:

23
COC(=O)CCC(=O)CCO C7H12O4
C -2.089 -1.269 -2.721
O -2.363 -0.786 -1.398
C -1.296 -0.685 -0.608
O -0.180 -0.992 -0.965
C -1.662 -0.175 0.760
C -0.428 0.145 1.575
C 0.383 1.264 0.954
O -0.113 2.032 0.156
C 1.841 1.344 1.323
C 2.675 0.565 0.299
O 2.404 -0.820 0.310
H -3.050 -1.307 -3.219
H -1.415 -0.588 -3.233
H -1.636 -2.255 -2.675
H -2.290 0.704 0.628
H -2.271 -0.939 1.245
H 0.216 -0.726 1.695
H -0.709 0.468 2.581
H 2.016 0.924 2.314
H 2.144 2.391 1.305
H 2.508 0.992 -0.693
H 3.729 0.681 0.545
H 1.585 -0.970 -0.178

Rotational constants (GHz): 1.808, 0.696, 0.600

COC(=O)CCC(=O)CO, C6H10O4:

20
COC(=O)CCC(=O)CO C6H10O4
C 1.656 -2.589 -1.651
O 0.541 -1.714 -1.866
C 0.477 -0.681 -1.020
O 1.286 -0.475 -0.149
C -0.725 0.184 -1.289
C -0.767 1.349 -0.318
C -0.964 0.879 1.102
O -1.659 -0.077 1.376
C -0.279 1.652 2.198
O -0.652 1.191 3.463
H 1.561 -3.370 -2.396
H 2.590 -2.047 -1.777
H 1.618 -3.005 -0.648
H -0.685 0.524 -2.323
H -1.615 -0.435 -1.187
H 0.141 1.946 -0.382
H -1.609 2.004 -0.557
H -0.526 2.713 2.088
H 0.799 1.546 2.033
H -1.188 0.404 3.302

Rotational constants (GHz): 2.765, 0.672, 0.621

COC(=O)CCC(=O)Oc1ccccc1, C11H12O4:

27
COC(=O)CCC(=O)Oc1ccccc1 C11H12O4
C -0.488 3.663 2.868
O -0.029 2.355 3.228
C -0.538 1.364 2.484
O -1.329 1.536 1.591
C -0.007 0.024 2.921
C -0.416 -1.066 1.952
C 0.203 -0.839 0.598
O 1.153 -0.142 0.378
O -0.448 -1.561 -0.348
C -0.014 -1.406 -1.665
C -0.225 -0.205 -2.325
C 0.155 -0.100 -3.657
C 0.732 -1.185 -4.312
C 0.932 -2.380 -3.631
C 0.559 -2.495 -2.296
H -0.236 3.877 1.833
H 0.023 4.344 3.538
H -1.565 3.733 2.994
H 1.076 0.098 2.998
H -0.391 -0.181 3.920
H -0.081 -2.041 2.308
H -1.496 -1.113 1.834
H -0.672 0.625 -1.797
H -0.003 0.829 -4.184
H 1.022 -1.098 -5.349
H 1.379 -3.224 -4.136
H 0.705 -3.413 -1.746

Rotational constants (GHz): 1.483, 0.278, 0.249

COC(=O)CCC(=O)S, C5H8O3S:

17
COC(=O)CCC(=O)S C5H8O3S
C -2.432 0.218 -1.889
O -1.590 -0.676 -1.151
C -0.874 -0.087 -0.185
O -0.930 1.089 0.069
C -0.021 -1.087 0.552
C 0.989 -0.390 1.441
C 2.017 0.363 0.625
O 2.178 0.210 -0.557
S 3.002 1.482 1.604
H -3.157 0.686 -1.228
H -1.833 0.988 -2.366
H -2.929 -0.397 -2.630
H 0.468 -1.729 -0.177
H -0.684 -1.715 1.147
H 1.529 -1.115 2.054
H 0.500 0.310 2.118
H 3.768 1.849 0.572

Rotational constants (GHz): 3.375, 0.646, 0.628

COC(=O)CCC(=O)S(C)(=O)=O, C6H10O5S:

22
COC(=O)CCC(=O)S(C)(=O)=O C6H10O5S
C 1.318 3.202 2.031
O 1.180 2.792 0.665
C 0.258 1.844 0.462
O -0.416 1.363 1.337
C 0.160 1.484 -0.998
C -0.721 0.271 -1.212
C -0.094 -0.975 -0.659
O 0.993 -1.075 -0.162
S -1.134 -2.473 -0.853
C -0.229 -3.689 0.043
O -1.106 -2.795 -2.252
O -2.383 -2.230 -0.194
H 0.379 3.606 2.400
H 2.090 3.962 2.030
H 1.610 2.357 2.648
H -0.248 2.345 -1.526
H 1.166 1.321 -1.381
H -1.693 0.386 -0.730
H -0.911 0.094 -2.273
H -0.816 -4.600 -0.051
H 0.752 -3.809 -0.406
H -0.155 -3.381 1.081

Rotational constants (GHz): 2.057, 0.382, 0.373

COC(=O)CCC(=O)[Si](C)(C)C, C8H16O3Si:

28
COC(=O)CCC(=O)[Si](C)(C)C C8H16O3Si
C -1.662 -2.013 -3.790
O -0.943 -2.535 -2.667
C -0.960 -1.747 -1.583
O -1.537 -0.689 -1.538
C -0.194 -2.364 -0.443
C -0.022 -1.371 0.687
C 0.861 -0.195 0.296
O 1.622 -0.292 -0.655
Si 0.738 1.458 1.267
C -0.787 2.319 0.625
C 2.281 2.430 0.911
C 0.560 1.077 3.088
H -1.581 -2.768 -4.563
H -2.702 -1.840 -3.527
H -1.217 -1.077 -4.118
H -0.739 -3.250 -0.115
H 0.769 -2.698 -0.825
H 0.444 -1.848 1.554
H -0.989 -0.991 1.023
H -0.689 2.526 -0.441
H -0.946 3.264 1.145
H -1.676 1.702 0.759
H 2.250 3.408 1.394
H 2.388 2.580 -0.163
H 3.169 1.904 1.262
H 1.433 0.547 3.472
H -0.321 0.463 3.283
H 0.452 1.999 3.662

Rotational constants (GHz): 1.569, 0.389, 0.377